# Spring of single atoms of Li, Li24, computed

Start (Å):
Li 1.98 1.43 0.40
Li 0.72 2.41 0.67
Li -0.83 2.45 1.11
Li -2.27 1.50 1.31
Li -2.58 -0.26 1.72
Li -1.89 -1.67 1.97
Li -0.48 -2.51 2.52
Li 1.05 -2.30 2.82
Li 2.27 -1.05 3.12
Li 2.62 0.40 3.55
Li 1.71 1.81 3.83
Li 0.31 2.59 4.13
Li -1.32 2.31 4.48
Li -2.41 0.92 4.83
Li -2.39 -0.65 5.13
Li -1.60 -1.95 5.60
Li -0.08 -2.65 5.80
Li 1.51 -2.11 6.22
Li 2.44 -0.78 6.54
Li 2.45 0.89 6.82
Li 1.48 2.26 7.24
Li -0.19 2.59 7.62
Li -1.61 1.84 7.98
Li -2.60 0.52 8.36

Relaxed: Li24
Energy released: 908 kcal/mol, ±2%

Relaxed positions (Å):
Li (1.28, 0.13, 1.54); Li (2.67, 3.34, 2.17); Li (-0.41, 2.81, 1.60); Li (-3.05, 0.92, 1.72); Li (-0.88, 0.59, 3.14); Li (-1.42, -1.72, 1.61); Li (-1.28, -1.82, 4.39); Li (0.94, -3.04, 3.18); Li (1.30, -0.58, 4.32); Li (3.64, 0.88, 3.74); Li (1.14, 2.27, 4.15); Li (0.68, 4.94, 3.92); Li (-1.84, 2.84, 4.52); Li (-3.28, 0.21, 4.77); Li (-3.73, -2.67, 3.68); Li (-2.58, -1.94, 6.78); Li (-1.43, -4.43, 4.93); Li (0.59, -2.35, 6.45); Li (3.45, -2.05, 5.09); Li (2.28, 0.66, 6.59); Li (3.19, 3.66, 5.25); Li (0.27, 3.17, 6.71); Li (-2.64, 1.68, 7.46); Li (-0.64, 0.48, 6.06)

Heated to 2200 K, 1.5 ps at each temperature: Li18, Li2 and 4 Li